Relaxed molecules, calculated positions (Å). Atoms in no particular order

atom x y z
H1 -1.555 -0.727 -3.175
C2 -0.668 0.595 -0.524
C3 1.473 0.324 2.595
C4 -3.271 -1.694 -0.411
H5 -1.619 0.683 0.005
C6 0.397 0.232 1.722
C7 0.477 0.765 0.434
C8 -2.973 -1.377 -1.774
H9 1.729 1.815 -0.956
H10 -3.780 -1.468 -2.486
H11 1.318 -0.782 -1.368
C12 -0.612 -0.788 -1.191
H13 -0.668 -1.548 -0.405
O14 0.573 -0.951 -1.952
H15 -0.638 1.358 -1.303
C16 2.649 0.948 2.190
C17 1.660 1.391 0.038
H18 1.393 -0.089 3.591
H19 3.650 1.971 0.591
C20 -1.752 -0.970 -2.139
N21 -3.495 -1.931 0.701
H22 3.487 1.019 2.870
H23 -0.518 -0.254 2.039
C24 2.741 1.482 0.911

Bonds of each atom but hydrogen, with their lengths:
C2: H5 1.092, C7 1.503, C12 1.536, H15 1.091
C3: C6 1.389, C16 1.392, H18 1.081
C4: C8 1.431, N21 1.159
C6: C3 1.389, C7 1.396, H23 1.083
C7: C2 1.503, C6 1.396, C17 1.396
C8: C4 1.431, H10 1.080, C20 1.338
C12: C2 1.536, H13 1.095, O14 1.418, C20 1.494
O14: H11 0.962, C12 1.418
C16: C3 1.392, H22 1.082, C24 1.389
C17: C7 1.396, H9 1.083, C24 1.392
C20: H1 1.082, C8 1.338, C12 1.494
N21: C4 1.159
C24: C16 1.389, C17 1.392, H19 1.081

Double bond: C8=C20
Triple bond: C4#N21
Aromatic bonds: C3:C6, C3:C16, C6:C7, C7:C17, C16:C24, C17:C24

C12 [C@@H]: H13, O14, C2 clockwise seen from C20
C8=C20 Z: C4 and C12 on the same side

SMILES: N#C/C=C\[C@@H](O)Cc1ccccc1

Atoms in the order of the SMILES: N21, C4, C8, C20, C12, O14, C2, C7, C6, C3, C16, C24, C17

---

atom x y z
N1 -2.819 1.276 1.594
H2 -3.616 1.886 1.551
H3 0.295 -2.160 0.488
H4 1.765 0.513 -2.279
C5 -0.025 0.295 -0.490
H6 1.604 -1.202 1.203
H7 -2.899 0.438 2.135
H8 1.943 -2.331 -0.125
C9 -0.927 0.282 0.514
C10 2.098 -0.191 -1.520
N11 0.964 -0.605 -0.721
H12 2.873 0.290 -0.915
H13 -0.104 1.098 -1.215
H14 2.534 -1.057 -2.017
C15 1.216 -1.624 0.268
C16 -1.957 1.331 0.529
H17 -0.909 -0.454 1.305
O18 -2.042 2.219 -0.305

Bonds of each atom but hydrogen, with their lengths:
N1: H2 1.005, H7 1.001, C16 1.371
C5: C9 1.350, N11 1.357, H13 1.085
C9: C5 1.350, C16 1.470, H17 1.081
C10: H4 1.087, N11 1.448, H12 1.095, H14 1.090
N11: C5 1.357, C10 1.448, C15 1.442
C15: H3 1.088, H6 1.097, H8 1.088, N11 1.442
C16: N1 1.371, C9 1.470, O18 1.221
O18: C16 1.221

Double bonds: C5=C9, C16=O18

C5=C9 E: N11 and C16 on opposite sides

SMILES: CN(C)/C=C/C(N)=O

Atoms in the order of the SMILES: C15, N11, C10, C5, C9, C16, N1, O18